## Enthalpies of isomers, calculated (isolated molecules, 298.15 K)

### C4H3N3O4S (±0.2 kcal/mol)

| isomer | enthalpy above the lowest of these (kcal/mol) |
| --- | --- |
| O=C(O)/C(=N\O)c1snnc1O | 4.1 |
| O=C(O)/C(=N/O)c1snnc1O | 0.0 |

### C8H16BNO3S (±0.2 kcal/mol)

| isomer | enthalpy above the lowest of these (kcal/mol) |
| --- | --- |
| N[C@@H]1SCCC[C@@H]2O[C@@H](B(O)O)C[C@@H]21 | 4.5 |
| N[C@@H]1SCCC[C@@H]2O[C@H](B(O)O)C[C@@H]21 | 1.3 |
| N[C@@H]1SCCC[C@@H]2O[C@@H](B(O)O)C[C@H]21 | 0.4 |
| N[C@@H]1SCCC[C@@H]2O[C@H](B(O)O)C[C@H]21 | 0.0 |

### C7H17N5S (±0.2 kcal/mol)

| isomer | enthalpy above the lowest of these (kcal/mol) |
| --- | --- |
| NCN1CCC[C@@]2(NN)SCN[C@H]12 | 1.9 |
| NCN1CCC[C@@]2(NN)SCN[C@@H]12 | 0.0 |

### C8H18N4O2S (±0.7 kcal/mol)

| isomer | enthalpy above the lowest of these (kcal/mol) |
| --- | --- |
| NCCO[C@@H]1ON[C@@H]2CC[C@@H](NN)S[C@H]12 | 47.3 |
| CN1C[C@@H](S(N)(=O)=O)[C@@H]2CCC[C@@]21NN | 0.0 |

### C9H15NO (±0.2 kcal/mol)

| isomer | enthalpy above the lowest of these (kcal/mol) |
| --- | --- |
| C1C[C@@H]2[C@@H]3CNC[C@H]3O[C@H]2C1 | 33.9 |
| C1C[C@@H]2[C@@H]3CNC[C@H]3O[C@@H]2C1 | 12.4 |
| C1C[C@@H]2[C@@H]3CNC[C@@H]3O[C@H]2C1 | 10.1 |
| C1C[C@@H]2[C@@H]3CNC[C@@H]3O[C@@H]2C1 | 0.0 |

### C11H14N4O3S2 (±0.3 kcal/mol)

| isomer | enthalpy above the lowest of these (kcal/mol) |
| --- | --- |
| CSc1nc([C@@H](O)c2scc(N(C)C)c2/C=N\O)no1 | 3.4 |
| CSc1nc([C@@H](O)c2scc(N(C)C)c2/C=N/O)no1 | 0.0 |

### C9H11F3OS (±0.6 kcal/mol)

| isomer | enthalpy above the lowest of these (kcal/mol) |
| --- | --- |
| C=CC/C=C\S[C@@H](C=C)OC(F)(F)F | 1.1 |
| C=CC[C@@H](C=C)S/C=C\OC(F)(F)F | 0.0 |

### C12H15NO2 (±0.7 kcal/mol)

| isomer | enthalpy above the lowest of these (kcal/mol) |
| --- | --- |
| O=C(CC1CC1)NCOc1ccccc1 | 31.2 |
| Cc1ccc(CC(=O)NC[C@@H]2CO2)cc1 | 28.7 |
| C=CCC(=O)NCc1ccc(OC)cc1 | 28.7 |
| C=C(C)CNC(=O)COc1ccccc1 | 24.4 |
| C=C(C)CC(=O)NCOc1ccccc1 | 20.6 |
| CC(=O)CNC(=O)CCc1ccccc1 | 2.0 |
| CC(=O)CC(=O)NCCc1ccccc1 | 0.7 |
| CC(=O)CNC(=O)Cc1ccc(C)cc1 | 0.0 |